Isomers (computed, isolated molecules, 298.15 K)

C15H27F2N5OS (±0.3 kcal/mol)

isomer: enthalpy above the lowest of these (kcal/mol)
O=C(N[C@H]1CCN[C@H](C(F)F)C1)N[C@H]1CNCCC[C@@H]2CNS[C@@H]21: 10.4
O=C(N[C@H]1CCN[C@H](C(F)F)C1)N[C@H]1CNCCC[C@H]2CNS[C@H]21: 8.8
O=C(N[C@H]1CCN[C@H](C(F)F)C1)N[C@@H]1CNCCC[C@H]2CNS[C@H]21: 4.7
O=C(N[C@H]1CCN[C@@H](C(F)F)C1)N[C@H]1CNCCC[C@@H]2CNS[C@H]21: 0.0

C12H15FN4O (±0.8 kcal/mol)

C#C[C@H](/N=N/c1ccc[nH]1)O[C@]1(F)CCCCN1: 46.9
NCc1nc2cnoc2c2c1C[C@H](F)C[C@@H](N)C2: 0.0

C6H8F3NO3 (±0.6 kcal/mol)

O=C(COC(F)(F)F)/N=C/CCO: 26.2
CN(CC=O)C(=O)COC(F)(F)F: 19.4
NC(=O)[C@H](CC=O)COC(F)(F)F: 0.0

C10H13NO (±0.5 kcal/mol)

NCc1cccc(C[C@H]2CO2)c1: 27.5
C/N=C(\C)COc1ccccc1: 19.0
NCc1cccc(/C=C/CO)c1: 15.1
OCC[C@H]1Cc2cccnc2C1: 0.0

C5H7NO (±0.3 kcal/mol)

C#CC/C=[N+](/C)[O-]: 82.2
CC#CC/C=N\O: 68.4
C#C[C@H]1N[C@@H]1CO: 64.1
N=C/C=C/[C@H]1CO1: 45.3
C=C[C@H]1N[C@@H]1C=O: 38.4
NC1C=COC=C1: 23.2
C=C[C@H]1CC(=O)N1: 14.5
N#C[C@H]1CCOC1: 10.7
C=CC(=C)C(N)=O: 6.5
O=CN1C=CCC1: 3.6
CCc1ncco1: 1.1
Cc1ccc(O)[nH]1: 0.0

C9H16N4O2 (±0.2 kcal/mol)

O=C(N[C@H]1CCCN1)N(/C=N\O)C1CC1: 1.2
O=C(N[C@H]1CCCN1)N(/C=N/O)C1CC1: 0.0

C7H12O2S (±0.2 kcal/mol)

CS[C@H]1CC[C@H]1CC(=O)O: 0.4
CS[C@H]1CC[C@@H]1CC(=O)O: 0.0

C8H14N4O (±0.6 kcal/mol)

c1nnoc1NC[C@H]1CCCNC1: 25.1
CN(c1ncon1)[C@H]1CCCCN1: 11.0
[N-]=[N+]=NC(=O)[C@H]1CCC[C@@H](CN)C1: 6.8
CCc1nc(OC)c(NN)nc1C: 0.0